Geometry (calculated, gas phase, Å, at the energy minimum)

14
C4H6F2N2
N 1.0058 -1.0838 -1.5078
H -1.4705 1.6460 2.0122
H 1.6792 0.9126 -1.5767
C 0.4124 -1.0739 -0.3700
C 1.1534 0.1592 -2.1667
H -1.8533 0.4328 3.1358
F -0.0556 0.6842 -2.5308
C -0.7158 -0.1975 1.5649
H 0.3428 -2.0401 0.1274
H -0.6989 -1.2007 1.9734
F 1.8441 -0.0274 -3.3095
C -0.1762 0.0304 0.3481
N -1.2609 0.7395 2.3887
H -0.2067 1.0188 -0.0891
SMILES: N/C=C/C=N\C(F)F

14
C4H6F2N2
N -0.3894 -2.2452 1.3624
H -0.5828 1.0598 0.7432
C 0.4781 -0.2361 -0.6664
H -1.1965 -0.6064 2.2995
C 0.3240 1.8866 -1.5505
H -0.4586 -2.7698 2.2129
C -0.6284 -0.9026 1.4281
C -0.2837 0.0473 0.5266
H 0.2792 -2.5960 0.7021
H 0.8404 -1.2549 -0.7900
F 0.6449 2.5298 -2.6907
N 0.8008 0.5535 -1.6267
H -0.7560 1.9637 -1.4141
F 0.9280 2.5703 -0.5365
SMILES: N/C=C\C=N/C(F)F

18
C4H4F3N5O2
H -2.2760 0.6650 0.1054
C -0.6053 -0.6047 -0.1871
C 1.5087 -1.4390 0.6040
N 2.7369 -1.2832 1.0305
H 0.3371 -3.1669 0.2854
N 1.2032 -2.7387 0.5696
O -0.5755 1.7896 -0.3069
H 1.0326 0.5285 0.3251
C -1.1731 2.9703 -0.5651
N 0.6663 -0.4071 0.2492
O -1.1173 -1.7004 -0.3080
F -2.2517 3.1586 0.1948
C -1.3914 0.6391 -0.5285
F -1.5681 3.0607 -1.8346
N 2.2856 -3.4250 0.9938
F -0.3053 3.9271 -0.3187
N 3.1867 -2.5485 1.2635
H -1.6933 0.5748 -1.5724
SMILES: O=C(COC(F)(F)F)Nc1nnn[nH]1

11
C3H6F2
C 0.0504 1.2149 0.3671
C -0.4233 -1.1116 -0.4436
H 1.4481 -0.0968 -0.5648
C 0.6062 -0.1668 0.1256
H -0.0274 -2.1210 -0.5367
H -0.4148 1.6196 -0.5299
F -0.9304 1.1479 1.3519
H 0.9799 -0.5727 1.0668
F -0.7825 -0.6842 -1.7182
H -1.3271 -1.1277 0.1626
H 0.8209 1.8981 0.7193
SMILES: FCCCF

25
C10H12O2Si
C 2.4877 -1.3190 1.6592
Si 3.3349 1.0957 2.9044
O -3.9837 1.0198 -3.7262
H 2.5196 1.9949 3.7453
C -3.1777 0.1648 -3.0633
C 0.3171 -0.1566 0.3240
H -2.7421 1.7086 -1.6676
C -0.8097 0.5009 -0.3489
H 1.8919 -3.1425 0.6935
H 0.9206 1.6573 1.2726
C 1.6792 -2.0909 0.8270
C 0.6068 -1.5170 0.1634
H -4.1218 0.6366 -4.6016
H 4.2337 1.9304 2.0814
H 4.1538 0.2172 3.7621
C 2.2342 0.0438 1.8309
H -0.0009 -2.1253 -0.4919
H -3.8633 0.4858 -1.1154
C -1.8059 -0.1084 -0.9982
O -2.7574 -0.8473 -3.5568
C -2.9225 0.6347 -1.6546
H -0.8161 1.5853 -0.2908
C 1.1442 0.6025 1.1533
H 3.3195 -1.7841 2.1726
H -1.8419 -1.1874 -1.0744
SMILES: O=C(O)C/C=C/c1cccc([SiH3])c1

25
C10H12O2Si
H 3.5051 -0.7362 0.1086
C -0.1511 0.2366 2.5380
C 1.6845 -0.5886 1.1047
H 2.1097 -1.1267 1.9448
C 2.4967 -0.3448 0.0680
O 3.0764 -0.9594 -2.8088
H 2.9951 1.1158 -1.3934
C 0.2834 -0.1690 1.2713
O 0.8522 -0.7039 -2.8232
H 2.8349 -1.5451 -3.5377
C -2.3649 0.6370 1.6840
H 0.5499 0.2371 3.3628
C 2.1574 0.4596 -1.1563
H 1.2625 1.0555 -1.0057
H -0.3339 -0.5592 -0.7471
C -0.6424 -0.1926 0.2240
H -1.7811 0.9592 3.7258
Si -3.1646 0.2124 -1.0200
C -1.9688 0.2149 0.4113
H -3.0302 1.4483 -1.8176
H -4.5434 0.1442 -0.4954
C -1.4616 0.6431 2.7425
H -3.3878 0.9463 1.8574
H -2.9011 -0.9439 -1.8963
C 1.9230 -0.4405 -2.3417
SMILES: O=C(O)C/C=C\c1cccc([SiH3])c1